Calculated positions (bohr), relaxed positions (bohr), forces (hartree/bohr, ±0.00018) and work on the way back, half of force times distance (hartree), distorted molecules. Atoms in the order of the SMILES, hydrogens last

## CP(C)CC(=O)/C=C\C(C)(C)C

atom	x (bohr)	y (bohr)	z (bohr)	x0 (bohr)	y0 (bohr)	z0 (bohr)	Fx (hartree/bohr)	Fy (hartree/bohr)	Fz (hartree/bohr)	work (hartree)
C1	-0.659	-2.061	-6.444	-0.659	-2.061	-6.444	0.0011	-0.0200	-0.0083	0.0000
P2	2.573	-0.902	-5.989	2.573	-0.902	-5.989	-0.0120	-0.0216	-0.0134	0.0000
C3	1.341	1.995	-4.952	1.853	2.254	-4.723	0.1237	0.0494	0.0456	0.0433
C4	3.482	-2.678	-3.080	3.482	-2.678	-3.080	-0.0002	0.0038	0.0020	0.0000
C5	1.789	-2.180	-0.854	1.789	-2.180	-0.854	0.0000	-0.0001	0.0007	0.0000
O6	-0.193	-3.329	-0.607	-0.193	-3.329	-0.607	-0.0002	-0.0002	-0.0001	0.0000
C7	2.674	-0.206	0.929	2.674	-0.206	0.929	0.0000	0.0003	-0.0001	0.0000
C8	1.409	0.982	2.788	1.409	0.982	2.788	-0.0004	-0.0002	-0.0001	0.0000
C9	-1.306	0.815	3.682	-1.306	0.815	3.682	0.0005	0.0003	0.0000	0.0000
C10	-1.802	-1.758	4.913	-1.802	-1.758	4.913	0.0003	0.0000	0.0006	0.0000
C11	-3.169	1.272	1.519	-3.169	1.272	1.519	-0.0007	-0.0002	-0.0002	0.0000
C12	-1.693	2.884	5.668	-1.693	2.884	5.668	0.0001	-0.0004	0.0002	0.0000
H13	-0.605	-4.017	-7.083	-0.605	-4.017	-7.083	-0.0046	-0.0017	-0.0006	0.0000
H14	-1.541	-0.928	-7.922	-1.541	-0.928	-7.922	0.0013	0.0001	0.0004	0.0000
H15	-1.789	-1.954	-4.728	-1.789	-1.954	-4.728	0.0012	0.0004	0.0004	0.0000
H16	3.557	3.117	-3.953	3.557	3.117	-3.953	-0.0529	-0.0294	-0.0249	0.0000
H17	1.209	3.421	-6.293	1.209	3.421	-6.293	-0.0184	0.0197	-0.0296	0.0000
H18	0.394	2.235	-3.270	0.394	2.235	-3.270	-0.0383	-0.0015	0.0292	0.0000
H19	5.444	-2.207	-2.671	5.444	-2.207	-2.671	-0.0002	0.0002	0.0001	0.0000
H20	3.364	-4.670	-3.592	3.364	-4.670	-3.592	-0.0005	0.0008	-0.0011	0.0000
H21	4.630	0.341	0.674	4.630	0.341	0.674	0.0001	0.0002	-0.0001	0.0000
H22	2.544	2.333	3.840	2.544	2.333	3.840	0.0001	0.0000	-0.0001	0.0000
H23	-0.496	-2.080	6.476	-0.496	-2.080	6.476	-0.0002	0.0001	-0.0003	0.0000
H24	-1.597	-3.276	3.547	-1.597	-3.276	3.547	0.0000	0.0000	-0.0001	0.0000
H25	-3.720	-1.794	5.670	-3.720	-1.794	5.670	-0.0001	0.0000	-0.0001	0.0000
H26	-5.092	1.281	2.267	-5.092	1.281	2.267	0.0004	0.0001	-0.0002	0.0000
H27	-2.823	3.103	0.635	-2.823	3.103	0.635	-0.0001	0.0000	0.0001	0.0000
H28	-3.042	-0.199	0.093	-3.042	-0.199	0.093	0.0000	0.0002	0.0001	0.0000
H29	-1.354	4.752	4.866	-1.354	4.752	4.866	0.0000	0.0002	-0.0001	0.0000
H30	-3.624	2.833	6.382	-3.624	2.833	6.382	-0.0001	0.0000	0.0000	0.0000
H31	-0.413	2.623	7.263	-0.413	2.623	7.263	0.0000	0.0000	-0.0001	0.0000

Sum of the work: 0.0433 hartree. Energy above the relaxed shape: 0.0589 hartree

## C=C(C)c1ccc(-c2ccc(OC)cc2)[nH]1

atom	x (bohr)	y (bohr)	z (bohr)	x0 (bohr)	y0 (bohr)	z0 (bohr)	Fx (hartree/bohr)	Fy (hartree/bohr)	Fz (hartree/bohr)	work (hartree)
C1	-5.584	3.591	4.798	-5.574	3.566	4.659	0.0384	-0.0488	-0.0184	0.0021
C2	-4.391	1.586	5.951	-4.238	1.768	5.846	0.0440	0.0358	-0.0445	0.0090
C3	-4.489	1.060	8.729	-4.671	1.182	8.588	-0.0862	-0.0289	-0.0293	0.0081
C4	-2.361	0.271	4.507	-2.300	0.271	4.597	0.0067	-0.0406	0.0596	0.0029
C5	-0.708	-1.778	5.481	-0.896	-1.738	5.500	-0.0640	0.0344	0.0114	0.0068
C6	0.876	-2.579	3.561	0.757	-2.529	3.553	-0.0558	0.0872	-0.0500	0.0057
C7	0.276	-0.935	1.403	0.334	-0.991	1.488	-0.0144	-0.0204	0.0286	0.0014
C8	1.400	-1.136	-1.138	1.496	-0.960	-1.011	0.0740	-0.0339	0.1722	0.0115
C9	3.964	-1.829	-1.125	3.958	-1.878	-1.358	-0.0758	0.0420	-0.1541	0.0172
C10	4.883	-1.713	-3.592	5.082	-1.865	-3.712	0.0863	-0.0362	-0.0767	0.0159
C11	3.876	-1.017	-6.092	3.783	-0.909	-5.803	-0.1319	0.0561	0.1613	0.0325
O12	5.086	-0.772	-8.130	5.062	-0.958	-8.030	0.0517	-0.0081	-0.0347	-0.0016
C13	3.685	0.312	-10.181	3.808	0.055	-10.161	0.0551	-0.2168	-0.0584	0.0307
C14	1.166	0.218	-5.489	1.339	0.006	-5.505	0.1083	-0.0444	-0.1099	0.0150
C15	0.402	-0.216	-3.079	0.218	-0.039	-3.119	-0.1721	0.0866	-0.1306	0.0261
N16	-1.765	0.793	2.089	-1.538	0.675	2.149	0.1507	-0.5707	0.2697	0.0589
H17	-6.586	4.704	5.991	-6.982	4.652	5.661	-0.0367	0.0365	0.0264	0.0020
H18	-5.354	4.148	2.783	-5.324	3.994	2.677	-0.0031	-0.0091	0.0196	-0.0004
H19	-6.082	2.297	9.425	-6.132	2.398	9.368	0.0177	-0.0150	0.0014	-0.0012
H20	-2.822	1.434	9.769	-2.941	1.443	9.675	0.0169	-0.0085	0.0070	-0.0014
H21	-5.369	-1.035	8.603	-5.259	-0.780	8.828	0.0294	0.0417	0.0246	0.0097
H22	-1.109	-2.691	7.353	-1.074	-2.561	7.352	0.0100	0.0124	-0.0232	0.0010
H23	2.048	-4.094	3.630	2.061	-4.089	3.614	0.0348	-0.0380	-0.0045	0.0002
H24	4.927	-2.564	0.220	5.000	-2.575	0.255	0.0623	-0.0417	0.0914	0.0041
H25	6.835	-2.501	-4.186	6.982	-2.562	-3.980	-0.0200	0.0111	0.0300	0.0013
H26	3.286	1.943	-9.670	3.316	2.035	-9.864	-0.0425	0.1568	0.0276	0.0039
H27	5.068	-0.140	-11.783	5.132	-0.092	-11.719	-0.0267	0.0261	0.0165	0.0003
H28	2.113	-1.153	-10.372	2.103	-1.015	-10.605	0.0072	0.0341	-0.0077	0.0032
H29	0.359	0.875	-7.468	0.280	0.730	-7.089	-0.0080	-0.0077	0.0640	0.0130
H30	-1.748	0.368	-3.050	-1.712	0.614	-2.940	0.0388	-0.0092	0.0147	0.0004
H31	-1.974	2.011	1.433	-2.067	2.155	1.090	-0.0951	0.5173	-0.2843	0.0904

Sum of the work: 0.3684 hartree. Energy above the relaxed shape: 0.3417 hartree

## O=CC=C=CC1CCC1

atom	x (bohr)	y (bohr)	z (bohr)	x0 (bohr)	y0 (bohr)	z0 (bohr)	Fx (hartree/bohr)	Fy (hartree/bohr)	Fz (hartree/bohr)	work (hartree)
O1	-6.501	1.942	-5.036	-6.508	1.936	-5.023	-0.0395	-0.0024	-0.0223	0.0000
C2	-4.429	1.894	-4.172	-4.420	1.901	-4.091	0.0078	0.0459	0.0373	0.0017
C3	-2.702	-0.052	-4.380	-2.638	-0.214	-4.390	0.0886	-0.1050	-0.0076	0.0114
C4	-0.323	-0.181	-3.248	-0.409	-0.125	-3.291	-0.0928	0.0218	-0.0444	0.0056
C5	1.781	0.078	-2.091	1.755	0.041	-2.117	-0.0076	-0.0227	0.0475	-0.0001
C6	2.037	-0.850	0.714	2.183	-0.845	0.534	0.0717	-0.0177	-0.1039	0.0145
C7	-0.113	-1.856	2.140	-0.046	-1.863	2.107	-0.0276	-0.0490	-0.0199	-0.0004
C8	0.996	-0.617	4.303	1.126	-0.560	4.440	0.0473	0.0253	0.0581	0.0078
C9	2.626	1.127	2.578	2.618	1.167	2.622	-0.0222	0.0466	0.0203	0.0015
H10	-3.759	3.435	-2.944	-3.718	3.488	-2.934	0.0009	0.0077	0.0002	0.0002
H11	-3.258	-1.851	-5.499	-3.234	-1.806	-5.524	0.0066	0.0349	0.0182	0.0006
H12	3.336	0.839	-3.045	3.338	0.880	-3.118	0.0251	0.0104	-0.0095	0.0006
H13	3.717	-2.218	0.537	3.745	-2.193	0.556	-0.0256	0.0129	0.0107	-0.0001
H14	-1.826	-0.950	1.546	-1.804	-0.948	1.547	-0.0129	-0.0004	-0.0033	-0.0001
H15	-0.272	-3.968	2.195	-0.331	-3.897	2.157	-0.0053	0.0213	-0.0015	0.0009
H16	2.248	-1.769	5.403	2.380	-1.834	5.459	0.0130	-0.0172	-0.0033	0.0013
H17	-0.009	0.172	5.803	-0.151	0.337	5.774	-0.0314	0.0210	0.0157	0.0037
H18	4.561	1.718	3.004	4.556	1.653	3.101	-0.0028	-0.0113	0.0024	0.0005
H19	1.598	2.955	2.119	1.563	2.882	2.193	0.0069	-0.0220	0.0054	0.0009

Sum of the work: 0.0505 hartree. Energy above the relaxed shape: 0.0498 hartree

## Br/C=C/OCOc1ccccc1

atom	x (bohr)	y (bohr)	z (bohr)	x0 (bohr)	y0 (bohr)	z0 (bohr)	Fx (hartree/bohr)	Fy (hartree/bohr)	Fz (hartree/bohr)	work (hartree)
Br1	3.186	8.584	2.521	3.186	8.584	2.521	0.0001	-0.0001	-0.0001	0.0000
C2	3.086	5.313	1.129	3.086	5.313	1.129	0.0002	-0.0001	0.0005	0.0000
C3	2.324	4.995	-1.247	2.324	4.995	-1.247	-0.0007	0.0001	-0.0015	0.0000
O4	2.204	2.766	-2.531	2.204	2.766	-2.531	-0.0001	0.0031	0.0010	0.0000
C5	3.350	0.662	-1.384	3.350	0.662	-1.384	0.0000	0.0850	0.0831	0.0000
O6	2.113	-0.169	0.792	2.113	-0.169	0.792	-0.0011	0.0000	0.0034	0.0000
C7	-0.134	-1.440	0.499	-0.134	-1.440	0.499	0.0006	0.0000	0.0001	0.0000
C8	-1.057	-2.601	2.673	-1.057	-2.601	2.673	0.0001	-0.0001	-0.0001	0.0000
C9	-3.302	-3.946	2.574	-3.302	-3.946	2.574	0.0004	0.0004	-0.0004	0.0000
C10	-4.636	-4.144	0.313	-4.636	-4.144	0.313	-0.0001	0.0001	0.0002	0.0000
C11	-3.706	-2.966	-1.836	-3.706	-2.966	-1.836	0.0004	0.0002	0.0004	0.0000
C12	-1.458	-1.593	-1.765	-1.458	-1.593	-1.765	-0.0003	-0.0004	-0.0003	0.0000
H13	3.622	3.827	2.408	3.622	3.827	2.408	0.0000	0.0001	-0.0001	0.0000
H14	1.703	6.554	-2.409	1.703	6.554	-2.409	0.0001	-0.0003	0.0004	0.0000
H15	5.256	1.150	-0.782	5.256	1.150	-0.782	0.0001	0.0013	0.0012	0.0000
H16	3.365	-0.627	-2.654	3.367	-0.803	-2.828	0.0007	-0.0891	-0.0876	0.0155
H17	0.012	-2.434	4.404	0.012	-2.434	4.404	-0.0001	-0.0001	-0.0001	0.0000
H18	-4.007	-4.847	4.264	-4.007	-4.847	4.264	-0.0002	-0.0002	0.0004	0.0000
H19	-6.385	-5.193	0.240	-6.385	-5.193	0.240	0.0000	-0.0001	-0.0002	0.0000
H20	-4.738	-3.085	-3.593	-4.738	-3.085	-3.593	-0.0001	0.0000	-0.0004	0.0000
H21	-0.801	-0.632	-3.439	-0.801	-0.632	-3.439	0.0001	0.0000	0.0001	0.0000

Sum of the work: 0.0155 hartree. Energy above the relaxed shape: 0.0135 hartree